Bonds broken and formed (calculated, gas phase, 298.15 K, bond dissociation enthalpies in kcal/mol, ±0.6 kcal/mol)

C#CC1C(=O)NC1c1ccc(OC)cc1 + ClCl → C#CC1C(=O)NC1Cl + COc1ccc(Cl)cc1: ΔH -19.1 kcal/mol
  broken: C-C in C#CC1C(=O)NC1c1ccc(OC)cc1 104.8, Cl-Cl in ClCl 57.8
  formed: C-Cl in C#CC1C(=O)NC1Cl 84.2, C-Cl in COc1ccc(Cl)cc1 97.5

C#CC1NC(=O)C1CC(=O)O + Cl → C#CC1NC(=O)C1CCl + O=CO: ΔH 14.3 kcal/mol
  broken: C-C in C#CC1NC(=O)C1CC(=O)O 93.3, Cl-H in Cl 103.0
  formed: C-Cl in C#CC1NC(=O)C1CCl 83.6, C-H in O=CO 98.4